Calculated positions (pm), relaxed positions (pm), forces (nN, ±0.014) and work on the way back, half of force times distance (zJ), distorted molecules. Atoms in the order of the SMILES, hydrogens last

C=C[C@H](N)OC(C)=O

atom x y z x0 y0 z0 Fx Fy Fz work
C1 11.1 283.7 120.6 3.7 272.6 112.3 -0.346 -4.723 -0.234 28
C2 48.8 198.7 29.1 47.2 186.9 20.6 4.701 -3.654 -4.013 35
C3 61.9 30.5 48.5 60.7 40.5 45.8 -5.908 13.152 11.559 54
N4 180.0 -1.5 30.6 194.2 -4.1 25.4 23.918 -8.760 -2.047 187
O5 -9.3 -20.5 -35.6 -36.2 -22.3 -45.2 -17.946 -8.328 -16.142 326
C6 -55.8 -166.8 -23.4 -61.4 -151.7 -20.8 -0.462 10.775 -2.376 80
C7 -154.5 -212.0 -122.2 -159.0 -208.3 -119.6 -7.128 -0.205 -0.318 15
O8 -1.5 -207.3 67.3 -9.7 -214.2 68.8 2.569 -8.465 7.392 24
H9 8.4 382.3 109.8 -3.8 378.4 91.4 0.195 6.285 -0.829 -6
H10 -28.1 241.7 206.3 -25.0 239.1 211.0 -1.402 -0.826 3.133 6
H11 108.8 234.2 -65.7 75.7 221.0 -78.3 -2.431 -1.161 2.533 32
H12 35.5 15.9 152.3 29.9 14.7 146.8 -1.017 -0.420 1.060 0
H13 211.7 -113.9 41.1 202.0 -103.1 43.7 -2.571 6.543 -0.084 48
H14 213.3 21.9 -64.2 226.4 16.1 -68.1 -0.303 -0.163 1.145 -4
H15 -211.3 -312.0 -88.8 -196.8 -303.0 -82.7 2.681 3.598 -0.818 33
H16 -255.0 -129.6 -148.7 -240.4 -138.4 -137.2 5.871 -3.641 1.379 67
H17 -94.7 -233.2 -208.9 -107.6 -224.3 -214.3 -0.419 -0.007 -1.341 6

Sum of the work: 932 zJ. Energy above the relaxed shape: 904 zJ

O[C@H](CF)Cc1ccccc1

atom x y z x0 y0 z0 Fx Fy Fz work
O1 -98.4 -67.1 310.3 -97.6 -67.5 309.5 0.264 0.553 -0.543 0
C2 -36.1 -11.5 193.7 -34.8 -13.2 194.7 1.682 -0.728 0.887 2
C3 -73.9 134.8 177.7 -74.8 131.1 176.8 -1.066 -0.928 -0.505 2
F4 -36.0 205.3 290.4 -37.1 201.4 291.2 -0.157 -0.126 0.455 1
C5 -74.6 -99.5 74.5 -76.8 -98.7 76.1 -0.747 0.255 0.615 1
C6 -6.1 -59.9 -52.9 -7.2 -59.4 -51.3 -0.767 -0.219 0.750 1
C7 -74.7 6.8 -151.8 -74.7 9.4 -152.0 1.248 1.532 -3.786 2
C8 -10.6 48.7 -273.8 -8.8 48.8 -268.1 2.132 -2.264 5.066 16
C9 128.5 20.2 -281.2 126.1 19.8 -284.9 -3.626 1.619 -3.586 11
C10 192.0 -50.8 -185.2 194.4 -49.2 -185.2 3.628 -0.702 0.556 4
C11 127.4 -89.6 -70.9 128.1 -88.5 -69.6 -0.259 0.155 0.174 0
H12 -78.0 -9.0 384.8 -79.4 -8.2 382.9 -0.049 -0.189 -0.411 0
H13 75.4 -18.0 204.8 74.2 -17.4 205.9 -1.143 0.293 0.055 1
H14 -21.2 179.2 94.6 -25.0 176.6 91.4 -0.017 0.114 -0.576 1
H15 -184.1 142.5 164.6 -183.1 140.0 167.1 1.082 0.208 0.244 1
H16 -183.0 -92.0 64.7 -185.1 -91.4 64.4 -0.086 -0.107 -0.270 0
H17 -52.7 -204.5 97.6 -54.2 -202.3 101.6 0.077 0.508 0.280 1
H18 -177.1 31.6 -140.4 -179.8 31.9 -139.6 -1.374 0.074 0.417 2
H19 -62.4 104.2 -347.0 -62.9 101.8 -345.2 -0.669 0.615 -1.144 -2
H20 177.7 48.8 -373.1 177.5 50.3 -374.9 0.480 0.060 0.201 0
H21 300.0 -71.9 -197.6 299.1 -72.7 -197.8 -1.321 0.104 0.207 1
H22 180.4 -139.1 6.3 181.7 -142.8 7.2 0.686 -0.828 0.910 2

Sum of the work: 48 zJ. Energy above the relaxed shape: 48 zJ

CC(=O)C/C=C/C=C\[S@](C)=O

atom x y z x0 y0 z0 Fx Fy Fz work
C1 -187.5 191.1 253.6 -186.8 189.6 253.3 -1.064 -0.777 1.374 0
C2 -45.2 181.8 294.9 -41.8 177.9 291.5 2.472 -1.424 -2.711 12
O3 -4.4 167.3 406.2 -5.0 168.7 406.4 -0.274 0.238 2.246 0
C4 60.0 173.2 178.9 58.0 173.6 176.6 -2.986 0.946 -1.625 5
C5 71.9 32.0 131.0 74.4 31.4 132.1 0.273 -0.465 0.575 1
C6 34.7 -17.4 11.1 35.3 -14.5 12.3 -0.494 4.336 1.554 7
C7 50.7 -151.6 -22.0 51.9 -154.4 -23.2 0.945 -3.151 1.232 4
C8 21.2 -215.6 -133.5 20.7 -215.0 -138.7 -1.068 0.303 -3.229 9
S9 -61.9 -148.2 -277.2 -60.1 -144.3 -279.4 1.661 0.736 -0.850 4
C10 76.1 -176.4 -397.9 74.5 -176.1 -394.7 -0.007 -0.275 3.286 5
O11 -67.0 -0.3 -267.6 -69.7 2.8 -265.8 -0.614 0.099 0.246 1
H12 -252.5 177.9 342.0 -250.0 174.2 340.3 0.464 -0.039 -0.873 1
H13 -210.0 117.6 175.7 -211.0 117.6 175.2 0.120 0.108 0.295 0
H14 -204.7 287.8 212.2 -204.8 289.1 212.1 -0.310 1.207 -0.611 1
H15 21.7 236.0 95.2 23.1 234.5 93.3 0.687 -0.441 0.641 0
H16 154.1 211.4 213.7 152.5 212.9 213.9 0.606 0.210 0.438 0
H17 114.4 -34.5 205.6 118.5 -36.7 204.3 0.091 -0.340 -0.105 1
H18 -8.8 51.0 -60.0 -8.4 51.8 -61.1 -0.005 -0.109 -0.369 0
H19 92.0 -216.8 54.8 95.1 -217.5 54.0 0.162 0.327 0.172 0
H20 38.4 -319.4 -150.0 36.2 -321.6 -150.6 0.254 -1.112 0.400 1
H21 46.7 -141.1 -491.7 41.4 -139.3 -491.6 -1.185 1.134 -2.134 4
H22 163.0 -120.2 -361.7 162.2 -121.6 -360.8 -0.395 -0.518 -0.014 1
H23 91.4 -282.2 -404.6 93.9 -283.1 -399.7 0.671 -0.996 0.064 1

Sum of the work: 58 zJ. Energy above the relaxed shape: 58 zJ

CN(COC(F)(F)F)C(=O)C[Si](C)(C)C

atom x y z x0 y0 z0 Fx Fy Fz work
C1 -281.2 168.2 49.4 -272.9 160.5 60.0 2.810 -4.589 5.862 60
N2 -141.4 103.2 18.2 -144.2 104.9 20.0 -6.887 1.251 1.609 12
C3 -39.2 186.7 21.6 -34.3 192.6 14.2 5.606 1.688 -4.790 36
O4 -36.8 264.8 -108.4 -41.4 269.3 -110.0 -4.522 -2.465 -1.316 6
C5 67.9 328.7 -137.6 68.1 340.3 -138.1 1.616 6.474 -3.558 39
F6 104.5 414.7 -47.2 98.9 427.8 -41.2 0.651 2.430 4.945 29
F7 50.0 411.2 -245.2 48.3 407.0 -250.0 -1.569 -1.287 -0.795 6
F8 177.2 265.8 -165.2 176.5 262.7 -154.3 2.712 -4.440 -0.794 2
C9 -141.3 -18.7 -40.4 -146.2 -16.0 -47.8 -2.057 -2.783 -3.479 14
O10 -245.6 -80.6 -55.2 -249.8 -79.3 -55.7 -0.468 0.447 0.850 1
C11 -18.7 -84.9 -97.1 -17.2 -69.4 -102.9 0.505 10.779 -5.297 99
Si12 62.2 -168.0 27.0 76.1 -178.2 21.2 10.227 -6.507 -2.366 111
C13 232.4 -238.3 -71.8 222.4 -251.4 -68.4 -17.091 -20.659 9.393 237
C14 -39.9 -296.4 82.8 -39.8 -310.9 81.0 -2.005 -12.127 -0.233 88
C15 127.5 -91.3 167.4 135.5 -75.7 165.9 2.748 12.077 -0.060 105
H16 -254.6 235.7 136.3 -255.9 235.1 137.2 -0.957 -1.099 -1.575 0
H17 -332.5 223.8 -24.1 -324.0 207.1 -24.3 -0.018 0.304 -2.171 -2
H18 -342.7 77.6 90.0 -335.3 80.8 98.7 1.420 3.151 -1.496 4
H19 58.0 142.5 8.4 59.7 138.9 16.2 0.382 -1.189 1.748 9
H20 -37.6 268.3 84.8 -38.8 263.1 96.8 -0.671 1.418 3.538 18
H21 55.2 10.3 -143.0 48.3 8.1 -142.8 -2.916 -4.607 1.823 15
H22 -46.1 -145.7 -182.7 -45.2 -134.8 -185.6 -0.207 -0.072 0.324 -1
H23 188.9 -305.8 -160.4 190.2 -311.1 -153.8 1.973 2.206 2.907 5
H24 292.4 -310.6 4.6 280.0 -316.2 -2.2 -2.328 2.441 -2.954 18
H25 286.7 -176.5 -99.7 289.2 -173.4 -105.2 14.195 16.630 -7.718 65
H26 -125.3 -257.3 130.4 -129.6 -267.5 125.2 -2.297 0.656 0.621 0
H27 1.0 -378.8 165.4 8.4 -373.7 156.0 -0.941 3.694 -3.465 22
H28 -81.5 -376.7 -13.0 -71.8 -374.8 -1.3 1.743 4.122 4.446 38
H29 174.9 -137.7 245.0 184.3 -140.0 239.4 1.803 -2.830 2.700 4
H30 58.0 -18.5 213.2 52.5 -25.6 216.2 -0.374 -0.811 0.273 4
H31 211.5 0.6 132.9 208.1 0.0 135.7 -3.081 -4.303 1.023 8

Sum of the work: 1053 zJ. Energy above the relaxed shape: 1053 zJ